**Bond lengths and angles of CC(=O)C/C=C/C(=O)CC1CC1 (calculated, isolated molecules, atoms numbered as in the SMILES, hydrogens last)**

bond	length (Å)
C1-C2	1.505
C2=O3	1.210
C2-C4	1.521
C4-C5	1.491
C5=C6	1.336
C6-C7	1.480
C7=O8	1.217
C7-C9	1.513
C9-C10	1.513
C10-C11	1.501
C11-C12	1.505
C12-C10	1.501

angle	value (degrees)
C1-C2-O3	122.4
C1-C2-C4	116.0
O3-C2-C4	121.6
C2-C4-C5	112.5
C4-C5-C6	123.8
C5-C6-C7	124.4
C6-C7-O8	119.5
C6-C7-C9	119.4
O8-C7-C9	121.0
C7-C9-C10	111.0
C9-C10-C11	118.8
C9-C10-C12	118.2
C11-C10-C12	60.2
C10-C11-C12	59.9